Calculated positions (Å) and forces (eV/Å, ±0.009), distorted molecules. Atoms in the order of the SMILES, hydrogens last

## CC#C/C(O)=C/C(=O)CCl

Energy above the relaxed shape: 0.883 eV

17
positions, forces
C -0.784 -3.479 1.988 -0.003 -0.022 -0.019
C -0.766 -2.159 1.374 -0.002 -0.004 -0.003
C -0.757 -1.064 0.865 -0.033 -0.031 -0.033
C -0.720 0.222 0.249 0.078 -0.025 0.085
O -1.810 0.956 0.411 0.009 0.013 -0.020
C 0.374 0.648 -0.456 -0.292 -0.028 0.534
C 0.359 1.942 -1.067 -1.039 -1.640 0.038
O -0.607 2.717 -0.985 0.336 0.171 -0.072
C 1.473 2.252 -1.963 1.918 5.962 2.581
Cl 2.998 1.467 -1.839 0.545 -1.043 -0.116
H 0.057 -4.075 1.641 -0.017 0.011 0.007
H -1.707 -4.000 1.739 0.017 0.010 0.004
H -0.722 -3.392 3.071 0.001 0.001 0.017
H -1.633 1.806 -0.073 0.018 -0.010 0.029
H 1.228 0.001 -0.545 0.006 -0.020 -0.020
H 1.769 3.451 -1.549 -0.918 -3.091 -1.111
H 1.200 2.509 -2.930 -0.625 -0.254 -1.903

## C/C(O)=C\C(F)F

Energy above the relaxed shape: 0.215 eV

13
positions, forces
C -1.477 0.408 0.546 -0.075 1.470 0.051
C -0.482 -0.611 0.265 1.491 -1.865 -0.133
O -0.962 -1.854 0.679 1.309 -0.076 -0.758
C 0.755 -0.496 -0.267 -0.057 0.561 0.069
C 1.359 0.843 -0.668 -2.202 -1.878 -0.498
F 1.575 0.837 -2.010 0.064 0.189 -0.497
F 2.521 1.011 -0.103 2.093 0.355 1.050
H -1.641 0.435 1.614 -0.242 -0.055 0.277
H -2.397 0.126 0.053 -0.269 0.168 -0.061
H -1.156 1.427 0.251 -0.321 -0.726 -0.011
H -0.264 -2.520 0.451 -1.032 0.858 0.378
H 1.414 -1.375 -0.417 -0.530 0.628 0.137
H 0.722 1.677 -0.430 -0.229 0.370 -0.002

## C=C(C)c1cccc(C[S@](C)=O)c1

Energy above the relaxed shape: 0.561 eV

27
positions, forces
C -1.718 -0.451 2.517 -0.150 0.448 -2.864
C -2.169 -0.246 1.253 1.608 0.124 0.240
C -3.606 -0.312 0.909 -1.138 0.941 1.994
C -1.183 0.057 0.115 -3.688 -1.612 0.245
C -1.574 -0.314 -1.197 2.624 1.160 0.249
C -0.662 -0.066 -2.239 -0.994 -0.517 0.447
C 0.568 0.501 -1.983 1.316 0.421 0.328
C 0.943 0.851 -0.672 -1.693 -0.056 -0.016
C 2.241 1.446 -0.345 1.002 1.689 -0.385
S 3.330 0.366 0.612 1.669 0.618 -2.311
C 3.283 -1.041 -0.507 0.049 -0.211 1.090
O 2.615 -0.039 1.781 -1.514 -0.868 2.685
C -0.009 0.658 0.364 2.676 0.926 0.142
H -0.679 -0.462 2.683 1.050 0.017 0.458
H -2.380 -0.642 3.289 -1.093 -0.346 1.395
H -4.240 -0.316 1.851 0.776 -0.448 -1.067
H -3.936 0.577 0.409 0.009 0.673 -0.511
H -3.870 -1.112 0.268 -0.226 -1.060 -0.433
H -2.491 -0.773 -1.381 -1.229 -0.586 -0.267
H -0.908 -0.362 -3.243 -0.103 0.027 -0.209
H 1.283 0.679 -2.802 -0.437 -0.124 0.420
H 2.835 1.697 -1.270 -0.556 -0.069 0.866
H 2.152 2.382 0.303 0.108 -1.185 -0.867
H 2.263 -1.380 -0.569 -0.370 -0.109 -0.125
H 3.684 -0.780 -1.454 0.361 0.194 -0.881
H 3.886 -1.808 -0.019 0.024 0.066 -0.122
H 0.248 0.964 1.384 -0.082 -0.116 -0.502